# Reaction enthalpies from bond strengths, computed (gas phase, 298.15 K, bond dissociation enthalpies in kJ/mol, ±2 kJ/mol)

C#CCC(C=C)OC=C + Cl → C=CCl + C#CCC(O)C=C
Broken: C-O in C#CCC(C=C)OC=C 425, Cl-H in Cl 431
Formed: C-Cl in C=CCl 396, O-H in C#CCC(O)C=C 451
ΔH = 856 - 847 = 9 kJ/mol

CC(=O)c1nc(C#N)cs1 + O → CC(=O)O + N#Cc1cscn1
Broken: C-C in CC(=O)c1nc(C#N)cs1 414, O-H in O 496
Formed: C-O in CC(=O)O 457, C-H in N#Cc1cscn1 471
ΔH = 910 - 928 = -18 kJ/mol

OCc1nnns1 + CCl → COCc1nnns1 + Cl
Broken: O-H in OCc1nnns1 444, C-Cl in CCl 350
Formed: O-C in COCc1nnns1 357, H-Cl in Cl 431
ΔH = 794 - 788 = 6 kJ/mol

C=C(O)CCOC + OO → C=C(O)CO + COCO
Broken: C-C in C=C(O)CCOC 320, O-O in OO 210
Formed: C-O in C=C(O)CO 343, C-O in COCO 409
ΔH = 530 - 752 = -222 kJ/mol